Relaxed molecules, calculated positions (Å). Atoms in the order of the SMILES, hydrogens last

## CSC(=O)CCC(=O)CF

atom x y z
C1 -3.651 0.507 -0.295
S2 -2.358 1.521 0.434
C3 -0.955 0.702 -0.257
O4 -1.049 -0.269 -0.970
C5 0.366 1.350 0.100
C6 1.528 0.431 -0.215
C7 1.522 -0.788 0.669
O8 0.790 -0.913 1.624
C9 2.472 -1.916 0.326
F10 3.401 -1.527 -0.620
H11 -3.590 0.549 -1.378
H12 -3.546 -0.521 0.038
H13 -4.597 0.918 0.045
H14 0.349 1.621 1.156
H15 0.443 2.274 -0.475
H16 1.502 0.102 -1.254
H17 2.485 0.940 -0.079
H18 1.892 -2.747 -0.075
H19 2.994 -2.236 1.226

## COC(=O)C[C@H]([SiH3])Cl

atom x y z
C1 0.331 -1.058 2.845
O2 -0.632 -0.769 1.821
C3 -0.102 -0.424 0.647
O4 1.085 -0.352 0.438
C5 -1.150 -0.175 -0.404
C6 -0.725 0.893 -1.395
Si7 0.992 0.736 -2.196
Cl8 -0.810 2.513 -0.604
H9 0.960 -0.190 3.022
H10 -0.249 -1.302 3.727
H11 0.954 -1.897 2.546
H12 -2.098 0.075 0.066
H13 -1.282 -1.117 -0.943
H14 -1.466 0.935 -2.192
H15 2.054 1.362 -1.404
H16 0.874 1.455 -3.484
H17 1.263 -0.685 -2.486